# Computed conformers (gas phase, atoms numbered as in the SMILES, hydrogens last, from a machine-learned potential, ±0.004 eV)

## CC(C)CCc1cccc([N+](=O)[O-])c1

conformer,shape,relative energy (eV)
1,C1-C2-C4-C5 -175°; C2-C4-C5-C6 61°; C4-C5-C6-C7 72°; C9-C10-N11-O12 2°,0.000
2,C1-C2-C4-C5 -175°; C2-C4-C5-C6 60°; C4-C5-C6-C7 -110°; C9-C10-N11-O12 179°,0.001
3,C1-C2-C4-C5 -173°; C2-C4-C5-C6 178°; C4-C5-C6-C7 87°; C9-C10-N11-O12 180°,0.008
4,C1-C2-C4-C5 -62°; C2-C4-C5-C6 -175°; C4-C5-C6-C7 92°; C9-C10-N11-O12 0°,0.008

## CC(C)c1cccc(CCC#N)c1

conformer,shape,relative energy (eV)
1,C1-C2-C4-C5 -121°; C7-C8-C9-C10 -94°; C8-C9-C10-C11 -66°,0.000
2,C1-C2-C4-C5 -62°; C7-C8-C9-C10 90°; C8-C9-C10-C11 65°,0.012
3,C1-C2-C4-C5 118°; C7-C8-C9-C10 90°; C8-C9-C10-C11 -179°,0.018
4,C1-C2-C4-C5 -62°; C7-C8-C9-C10 90°; C8-C9-C10-C11 180°,0.018

## CC(C)c1cccc(CCC(N)=O)c1

conformer,shape,relative energy (eV)
1,C1-C2-C4-C5 115°; C7-C8-C9-C10 -87°; C8-C9-C10-C11 -63°; C9-C10-C11-N12 121°; C10-C11-N12-H29 -171°,0.000
2,C1-C2-C4-C5 -115°; C7-C8-C9-C10 89°; C8-C9-C10-C11 65°; C9-C10-C11-N12 -127°; C10-C11-N12-H29 15°,0.000
3,C1-C2-C4-C5 61°; C7-C8-C9-C10 92°; C8-C9-C10-C11 -63°; C9-C10-C11-N12 121°; C10-C11-N12-H29 -16°,0.026
4,C1-C2-C4-C5 65°; C7-C8-C9-C10 89°; C8-C9-C10-C11 -66°; C9-C10-C11-N12 129°; C10-C11-N12-H29 -16°,0.027
5,C1-C2-C4-C5 117°; C7-C8-C9-C10 103°; C8-C9-C10-C11 -61°; C9-C10-C11-N12 103°; C10-C11-N12-H29 -20°,0.029

## CC(C)c1cccc(CCC=O)c1

conformer,shape,relative energy (eV)
1,C1-C2-C4-C5 -118°; C7-C8-C9-C10 87°; C8-C9-C10-C11 77°; C9-C10-C11-O12 12°,0.000
2,C1-C2-C4-C5 -118°; C7-C8-C9-C10 89°; C8-C9-C10-C11 -179°; C9-C10-C11-O12 0°,0.009
3,C1-C2-C4-C5 61°; C7-C8-C9-C10 -89°; C8-C9-C10-C11 -180°; C9-C10-C11-O12 0°,0.010
4,C1-C2-C4-C5 59°; C7-C8-C9-C10 -86°; C8-C9-C10-C11 -76°; C9-C10-C11-O12 -12°,0.012
5,C1-C2-C4-C5 -118°; C7-C8-C9-C10 -92°; C8-C9-C10-C11 76°; C9-C10-C11-O12 13°,0.017

## CC(C)c1cccc(CCN(C)C)c1

conformer,shape,relative energy (eV)
1,C1-C2-C4-C5 113°; C7-C8-C9-C10 91°; C8-C9-C10-N11 173°; C9-C10-N11-C12 -171°,0.000
2,C1-C2-C4-C5 113°; C7-C8-C9-C10 -93°; C8-C9-C10-N11 173°; C9-C10-N11-C12 67°,0.001
3,C1-C2-C4-C5 118°; C7-C8-C9-C10 -88°; C8-C9-C10-N11 -175°; C9-C10-N11-C12 170°,0.001
4,C1-C2-C4-C5 -62°; C7-C8-C9-C10 -89°; C8-C9-C10-N11 -174°; C9-C10-N11-C12 170°,0.001
5,C1-C2-C4-C5 118°; C7-C8-C9-C10 80°; C8-C9-C10-N11 -68°; C9-C10-N11-C12 -73°,0.030

## CC(C)c1cccc(CCS(C)(=O)=O)c1

conformer,shape,relative energy (eV)
1,C1-C2-C4-C5 121°; C7-C8-C9-C10 72°; C8-C9-C10-S11 65°; C9-C10-S11-C12 -84°,0.000
2,C1-C2-C4-C5 67°; C7-C8-C9-C10 -70°; C8-C9-C10-S11 -66°; C9-C10-S11-C12 83°,0.016
3,C1-C2-C4-C5 63°; C7-C8-C9-C10 68°; C8-C9-C10-S11 67°; C9-C10-S11-C12 -83°,0.017
4,C1-C2-C4-C5 -118°; C7-C8-C9-C10 -90°; C8-C9-C10-S11 179°; C9-C10-S11-C12 180°,0.062
5,C1-C2-C4-C5 62°; C7-C8-C9-C10 -89°; C8-C9-C10-S11 180°; C9-C10-S11-C12 -180°,0.064